## Computed isomers (isolated molecules, 298.15 K)

### C6H13NOS (±0.19 kcal/mol)

{"isomer": "CCN(C)/C=C/[S@](C)=O", "relative_enthalpy_kcal_per_mol": 0.0}
{"isomer": "CCN(C)/C=C\\[S@](C)=O", "relative_enthalpy_kcal_per_mol": 4.3}

### C9H7ClO2 (±0.2 kcal/mol)

{"isomer": "O=C[C@H]1O[C@@H]1c1ccc(Cl)cc1", "relative_enthalpy_kcal_per_mol": 0.0}
{"isomer": "O=C[C@H]1O[C@H]1c1ccc(Cl)cc1", "relative_enthalpy_kcal_per_mol": 1.3}

### C5H7NO4 (±0.5 kcal/mol)

{"isomer": "NC(=O)CC(=O)CC(=O)O", "relative_enthalpy_kcal_per_mol": 0.0}
{"isomer": "COC(=O)C/C(C=O)=N\\O", "relative_enthalpy_kcal_per_mol": 63.1}
{"isomer": "C[C@H]1C[C@H]([N+](=O)[O-])OC1=O", "relative_enthalpy_kcal_per_mol": 76.5}

### C12H14N2O (±0.2 kcal/mol)

{"isomer": "CN(C)/C=C/OCc1ccc(C#N)cc1", "relative_enthalpy_kcal_per_mol": 0.0}
{"isomer": "CN(C)/C=C\\OCc1ccc(C#N)cc1", "relative_enthalpy_kcal_per_mol": 0.3}